Geometry and vibrations of O=C1CCCC[C@@H]1C(F)(F)F, C7H9F3O, calculated (gas phase, Å, at the energy minimum)

20
O=C1CCCC[C@@H]1C(F)(F)F C7H9F3O
O 0.34 -1.64 1.78
C -0.08 -0.71 1.13
C -1.55 -0.50 0.84
C -1.78 -0.44 -0.67
C -0.91 0.62 -1.32
C 0.57 0.38 -1.02
C 0.82 0.34 0.49
C 2.29 0.12 0.81
F 3.02 1.10 0.25
F 2.52 0.16 2.12
F 2.75 -1.03 0.33
H -1.86 0.45 1.29
H -2.11 -1.31 1.31
H -2.84 -0.24 -0.87
H -1.55 -1.42 -1.11
H -1.06 0.63 -2.40
H -1.19 1.61 -0.95
H 0.88 -0.58 -1.46
H 1.19 1.15 -1.47
H 0.56 1.31 0.91

Harmonic vibrations (cm^-1): 71, 86, 134, 169, 224, 284, 307, 333, 394, 429, 477, 520, 560, 582, 677, 708, 775, 846, 860, 878, 913, 966, 1004, 1054, 1082, 1093, 1130, 1156, 1167, 1210, 1246, 1269, 1288, 1309, 1337, 1351, 1365, 1379, 1392, 1428, 1478, 1497, 1501, 1514, 1788, 3027, 3030, 3041, 3044, 3054, 3090, 3096, 3110, 3124
Zero-point energy: 412 kJ/mol
Entropy at 298.15 K (vibrations below 60 cm^-1 counted as 60): 406.4 J/(mol K)
Rotational constants (GHz): 1.877, 0.866, 0.692